# Conformers (calculated, gas phase, atoms numbered as in the SMILES, hydrogens last, ±0.1 kcal/mol)

## C=C[C@H](O)N/C=C/CC(C)=O

| conformer | shape | relative energy (kcal/mol) |
| --- | --- | --- |
| 1 | C1-C2-C3-O4 0°; C2-C3-O4-H16 -178°; C2-C3-N5-C6 -178°; C3-N5-C6-C7 21°; C6-C7-C8-C9 116° | 0.00 |
| 2 | C1-C2-C3-O4 2°; C2-C3-O4-H16 -176°; C2-C3-N5-C6 -175°; C3-N5-C6-C7 16°; C6-C7-C8-C9 -125° | 1.07 |
| 3 | C1-C2-C3-O4 0°; C2-C3-O4-H16 180°; C2-C3-N5-C6 -170°; C3-N5-C6-C7 -141°; C6-C7-C8-C9 -106° | 1.84 |
| 4 | C1-C2-C3-O4 8°; C2-C3-O4-H16 63°; C2-C3-N5-C6 -170°; C3-N5-C6-C7 -149°; C6-C7-C8-C9 113° | 2.50 |
| 5 | C1-C2-C3-O4 -127°; C2-C3-O4-H16 -176°; C2-C3-N5-C6 -75°; C3-N5-C6-C7 -11°; C6-C7-C8-C9 112° | 2.72 |

## N#CC[C@H](C(N)=O)c1ccccc1

| conformer | shape | relative energy (kcal/mol) |
| --- | --- | --- |
| 1 | C2-C3-C4-C5 -172°; C3-C4-C5-N6 -175°; C4-C5-N6-H17 17°; C3-C4-C8-C9 -108° | 0.00 |
| 2 | C2-C3-C4-C5 -68°; C3-C4-C5-N6 148°; C4-C5-N6-H17 1°; C3-C4-C8-C9 -109° | 0.82 |
| 3 | C2-C3-C4-C5 68°; C3-C4-C5-N6 -158°; C4-C5-N6-H17 17°; C3-C4-C8-C9 73° | 0.87 |

## CO[C@H](Nc1ccc(C(F)(F)F)cc1)C(=O)O

| conformer | shape | relative energy (kcal/mol) |
| --- | --- | --- |
| 1 | C1-O2-C3-N4 -151°; O2-C3-N4-C5 64°; C3-N4-C5-C6 -171°; C7-C8-C9-F10 168°; O2-C3-C15-O16 99° | 0.00 |
| 2 | C1-O2-C3-N4 -62°; O2-C3-N4-C5 -76°; C3-N4-C5-C6 27°; C7-C8-C9-F10 -152°; O2-C3-C15-O16 170°; hydrogen bond O17-H···O2 1.91 Å | 0.45 |
| 3 | C1-O2-C3-N4 -64°; O2-C3-N4-C5 -77°; C3-N4-C5-C6 -153°; C7-C8-C9-F10 -112°; O2-C3-C15-O16 171°; hydrogen bond O17-H···O2 1.91 Å | 0.50 |
| 4 | C1-O2-C3-N4 -160°; O2-C3-N4-C5 66°; C3-N4-C5-C6 14°; C7-C8-C9-F10 36°; O2-C3-C15-O16 -91° | 0.79 |
| 5 | C1-O2-C3-N4 -73°; O2-C3-N4-C5 169°; C3-N4-C5-C6 -31°; C7-C8-C9-F10 -152°; O2-C3-C15-O16 93° | 1.81 |

## C(#C[C@H]1NCC[C@H]1/N=C/c1cc[nH]n1)c1ccccc1

| conformer | shape | relative energy (kcal/mol) |
| --- | --- | --- |
| 1 | C6-C7-N8-C9 -141°; N8-C9-C10-C11 -1° | 0.00 |
| 2 | C6-C7-N8-C9 -141°; N8-C9-C10-C11 0° | 0.08 |
| 3 | C6-C7-N8-C9 -132°; N8-C9-C10-C11 2° | 0.86 |
| 4 | C6-C7-N8-C9 -130°; N8-C9-C10-C11 1° | 0.87 |
| 5 | C6-C7-N8-C9 -121°; N8-C9-C10-C11 1° | 1.81 |

## C(#C[C@H]1NCC[C@H]1/N=C\c1cc[nH]n1)c1ccccc1

| conformer | shape | relative energy (kcal/mol) |
| --- | --- | --- |
| 1 | C6-C7-N8-C9 -95°; N8-C9-C10-C11 18° | 0.00 |
| 2 | C6-C7-N8-C9 -155°; N8-C9-C10-C11 -169° | 0.05 |
| 3 | C6-C7-N8-C9 -96°; N8-C9-C10-C11 19° | 0.13 |
| 4 | C6-C7-N8-C9 -90°; N8-C9-C10-C11 -172° | 0.35 |
| 5 | C6-C7-N8-C9 -94°; N8-C9-C10-C11 -169° | 0.36 |